# Enthalpies of isomers, computed (gas phase, 298.15 K)

## C7H14OS (±0.4 kcal/mol)

isomer	ΔH relative to the lowest isomer listed (kcal/mol)
OC[C@H](S)CC1CCC1	16.2
C=C(C)C[C@H](CO)SC	10.6
CCC[C@H](CC=O)SC	3.0
CS[C@H](C=O)CC(C)C	0.0

## C8H16N2O3 (±0.6 kcal/mol)

isomer	ΔH relative to the lowest isomer listed (kcal/mol)
COC(=O)CNC(=O)NCC(C)C	7.3
CC(=O)OCNC(=O)NCC(C)C	0.0

## C14H25NO5S (±0.3 kcal/mol)

isomer	ΔH relative to the lowest isomer listed (kcal/mol)
CC(C)(C)[C@H]1CC[C@H]2C[C@H]([N+](=O)[O-])[C@@H](CS(C)(=O)=O)O[C@@H]21	3.6
CC(C)(C)[C@H]1CC[C@H]2C[C@@H]([N+](=O)[O-])[C@@H](CS(C)(=O)=O)O[C@H]21	2.2
CC(C)(C)[C@H]1CC[C@H]2C[C@H]([N+](=O)[O-])[C@@H](CS(C)(=O)=O)O[C@H]21	0.4
CC(C)(C)[C@H]1CC[C@H]2C[C@@H]([N+](=O)[O-])[C@H](CS(C)(=O)=O)O[C@@H]21	0.0

## C6H5N3O (±0.2 kcal/mol)

isomer	ΔH relative to the lowest isomer listed (kcal/mol)
C#Cc1cc(/C=N\O)n[nH]1	0.3
C#Cc1cc(/C=N/O)n[nH]1	0.0

## C5H6O2 (±0.3 kcal/mol)

isomer	ΔH relative to the lowest isomer listed (kcal/mol)
O=C=CC[C@H]1CO1	36.8
CC(=C=O)[C@H]1CO1	36.6
CC(=O)C(C)=C=O	0.0

## C8H7N3O2S (±0.2 kcal/mol)

isomer	ΔH relative to the lowest isomer listed (kcal/mol)
O/N=C/[C@H](c1cnoc1)c1nccs1	0.1
O/N=C\[C@H](c1cnoc1)c1nccs1	0.0

## C4H10ClNOSi (±0.18 kcal/mol)

isomer	ΔH relative to the lowest isomer listed (kcal/mol)
CO/C(C[SiH3])=N\CCl	4.7
CO/C(C[SiH3])=N/CCl	0.0

## C8H11NO3 (±0.5 kcal/mol)

isomer	ΔH relative to the lowest isomer listed (kcal/mol)
C#C[C@H]1[C@H](C(=O)O)CC[C@@H]1NO	71.0
CC(=O)C[C@H](CCC#N)C(=O)O	0.0